A distorted molecule: calculated positions (Å), relaxed positions (Å), forces (kcal/mol/Å, ±0.2) and work on the way back, half of force times distance (kcal/mol); atoms in the order of the SMILES, hydrogens last

## CS/C=C/C=C/C=C/Cc1ccccc1

Positions:
C1 -5.550 3.382 -1.991
S2 -3.662 3.946 -2.290
C3 -2.956 2.762 -1.410
C4 -1.716 2.120 -1.826
C5 -0.863 1.402 -1.140
C6 0.294 0.860 -1.564
C7 1.060 -0.037 -0.813
C8 2.445 -0.432 -1.059
C9 3.053 -1.374 -0.248
C10 2.439 -1.865 1.095
C11 2.706 -1.132 2.220
C12 2.153 -1.595 3.368
C13 1.248 -2.708 3.486
C14 0.980 -3.505 2.237
C15 1.664 -3.106 1.024
H16 -5.651 3.296 -0.871
H17 -5.673 2.283 -2.491
H18 -6.177 4.122 -2.455
H19 -3.386 2.225 -0.516
H20 -1.270 2.549 -2.942
H21 -1.318 1.015 -0.203
H22 0.791 1.263 -2.391
H23 0.678 -0.421 0.284
H24 2.650 -0.182 -1.922
H25 4.178 -0.936 -0.052
H26 3.419 -2.316 -0.811
H27 3.406 -0.335 2.262
H28 2.354 -1.171 4.370
H29 0.827 -3.044 4.310
H30 0.458 -4.336 2.315
H31 1.596 -3.524 0.051

Relaxed positions:
C1 -5.499 3.390 -1.974
S2 -3.821 3.914 -2.374
C3 -2.921 2.701 -1.502
C4 -1.712 2.258 -1.890
C5 -0.920 1.344 -1.101
C6 0.295 0.893 -1.471
C7 1.079 -0.029 -0.679
C8 2.290 -0.474 -1.045
C9 3.145 -1.433 -0.261
C10 2.530 -1.890 1.031
C11 2.758 -1.191 2.215
C12 2.155 -1.587 3.403
C13 1.311 -2.692 3.422
C14 1.077 -3.398 2.246
C15 1.684 -2.997 1.061
H16 -5.629 3.328 -0.895
H17 -5.727 2.432 -2.433
H18 -6.169 4.150 -2.367
H19 -3.357 2.363 -0.567
H20 -1.298 2.598 -2.834
H21 -1.341 1.007 -0.160
H22 0.720 1.232 -2.411
H23 0.646 -0.365 0.257
H24 2.710 -0.128 -1.985
H25 4.110 -0.959 -0.061
H26 3.364 -2.299 -0.890
H27 3.411 -0.328 2.203
H28 2.346 -1.037 4.314
H29 0.842 -3.003 4.345
H30 0.423 -4.259 2.252
H31 1.496 -3.547 0.147

Forces:
C1 46.1 -57.1 -4.6
S2 -78.2 21.2 -15.8
C3 89.4 -113.3 29.2
C4 -84.2 159.5 -136.1
C5 10.9 -87.5 86.6
C6 16.0 0.9 16.8
C7 72.8 -56.0 90.4
C8 -223.7 13.0 147.4
C9 133.7 -73.1 49.8
C10 -3.9 -24.2 -74.5
C11 -6.1 -24.2 -0.1
C12 -52.6 -40.7 92.2
C13 60.1 17.8 -187.1
C14 102.8 133.4 9.5
C15 -0.4 63.1 78.2
H16 -1.4 5.8 -30.5
H17 6.6 65.1 26.8
H18 -5.5 3.6 -0.1
H19 1.2 28.0 -17.3
H20 -31.9 -26.7 69.4
H21 17.0 2.6 -4.5
H22 7.5 11.7 -36.3
H23 11.3 24.8 -67.9
H24 78.7 51.8 -192.7
H25 -51.8 -20.0 3.1
H26 -20.6 26.9 9.8
H27 6.4 14.6 -7.9
H28 3.9 6.0 -19.9
H29 -38.4 -25.4 92.1
H30 -58.2 -85.2 3.2
H31 -7.3 -16.5 -9.1

Work:
C1 0.9
S2 6.5
C3 3.7
C4 15.2
C5 3.9
C6 0.8
C7 6.5
C8 18.1
C9 8.0
C10 2.5
C11 0.6
C12 1.4
C13 8.0
C14 12.2
C15 4.9
H16 0.4
H17 5.4
H18 0.0
H19 2.4
H20 3.5
H21 -0.3
H22 -0.1
H23 1.4
H24 9.8
H25 2.0
H26 0.4
H27 0.3
H28 0.9
H29 0.8
H30 -2.4
H31 0.1

Sum of the work: 118.1 kcal/mol. Energy above the relaxed shape: 122.3 kcal/mol